Conformers, computed (isolated molecules, atoms numbered as in the SMILES, hydrogens last, ±0.1 kcal/mol)

COc1cnc(OC[C@@H]2CCCNC2)c(Cl)c1OC(F)(F)F:

conformer  shape                                                                                                           ΔE (kcal/mol)
1          C1-O2-C3-C4 -2°; N5-C6-O7-C8 1°; C6-O7-C8-C9 180°; O7-C8-C9-C10 -62°; C15-C17-O18-C19 96°; C8 on C9 equatorial  0.00
2          C1-O2-C3-C4 0°; N5-C6-O7-C8 4°; C6-O7-C8-C9 81°; O7-C8-C9-C10 -173°; C15-C17-O18-C19 95°; C8 on C9 axial        0.02
3          C1-O2-C3-C4 -2°; N5-C6-O7-C8 -6°; C6-O7-C8-C9 -79°; O7-C8-C9-C10 -57°; C15-C17-O18-C19 96°; C8 on C9 axial      0.06
4          C1-O2-C3-C4 2°; N5-C6-O7-C8 2°; C6-O7-C8-C9 129°; O7-C8-C9-C10 -62°; C15-C17-O18-C19 -113°; C8 on C9 axial      1.67

COc1cnc(S(=O)(=O)c2ccncn2)n1[C@@H](C)N(N)C[C@@H](O)Cl:

conformer  shape                                                                                                                                                              ΔE (kcal/mol)
1          C1-O2-C3-C4 -3°; N5-C6-S7-O8 91°; C6-S7-C10-C11 109°; C6-N16-C17-C18 -88°; N16-C17-N19-N20 66°; hydrogen bond O23-H···O8 1.94 Å                                    0.00
2          C1-O2-C3-C4 1°; N5-C6-S7-O8 -155°; C6-S7-C10-C11 -123°; C6-N16-C17-C18 143°; N16-C17-N19-N20 153°                                                                  2.97
3          C1-O2-C3-C4 2°; N5-C6-S7-O8 175°; C6-S7-C10-C11 123°; C6-N16-C17-C18 -59°; N16-C17-N19-N20 55°                                                                     3.47
4          C1-O2-C3-C4 9°; N5-C6-S7-O8 -153°; C6-S7-C10-C11 -118°; C6-N16-C17-C18 143°; N16-C17-N19-N20 142°                                                                  3.86
5          C1-O2-C3-C4 3°; N5-C6-S7-O8 43°; C6-S7-C10-C11 131°; C6-N16-C17-C18 159°; N16-C17-N19-N20 145°; hydrogen bond N20-H···O9 2.16 Å; hydrogen bond O23-H···N15 2.00 Å  4.22

COc1cnc(S(C)(=O)=O)nc1N(N)C(C)(C)C:

conformer  shape                                                                                                ΔE (kcal/mol)
1          C1-O2-C3-C4 -3°; N5-C6-S7-C8 7°; N11-C12-N13-N14 -133°; C12-N13-N14-H26 39°; C12-N13-C15-C16 165°    0.00
2          C1-O2-C3-C4 2°; N5-C6-S7-C8 4°; N11-C12-N13-N14 30°; C12-N13-N14-H26 81°; C12-N13-C15-C16 -166°      1.65
3          C1-O2-C3-C4 108°; N5-C6-S7-C8 0°; N11-C12-N13-N14 132°; C12-N13-N14-H26 -40°; C12-N13-C15-C16 -167°  1.75
4          C1-O2-C3-C4 3°; N5-C6-S7-C8 -167°; N11-C12-N13-N14 130°; C12-N13-N14-H26 79°; C12-N13-C15-C16 -165°  1.77